**Tautomeric equilibria, computed (gas phase, 298.15 K, ±0.02 eV)**

tautomer A,tautomer B,ΔH (A to B) (eV),ΔG (A to B) (eV)
COc1ccc(C(N)C(=O)O)cc1,COc1ccc(C(N)=C(O)O)cc1,0.891,0.861
COc1ccc(C(N)C(=O)O)cc1,COc1ccc(C(=N)C(O)O)cc1,0.700,0.693